Computed reaction thermochemistry (isolated molecules, 298.15 K, from a machine-learned potential, ±0.6 kcal/mol)

reaction: heat of reaction (kcal/mol); Gibbs energy of reaction (kcal/mol)
C1CC2NCC2O1 + ClCl → ClC1NC2CCOC12 + Cl: -34.5; -34.1
C=CCCC(C)F + Cl → CC(F)CCCCCl: -14.5; -3.6
O=C1CC(C2CC2)CN1 + ClCl → O=C1CC(C2CC2)C(Cl)N1 + Cl: -33.5; -32.9
O=C1NCC1C1CCC1 + ClCl → O=C1NC(Cl)C1C1CCC1 + Cl: -31.6; -31.2
CN=CNC(C)=O + ClCl → CN=CNC(=O)CCl + Cl: -26.0; -25.1
FCC#C[SiH3] + ClCl → FC(Cl)C#C[SiH3] + Cl: -27.1; -26.6
N#CCCC(=O)C=CS + BrBr → N#CCCC(=O)C(Br)C(S)Br: -17.6; -6.6
CC(C=O)CCF + CN → CN=CC(C)CCF + O: -4.0; -2.9
CP(C)CO[SiH3] + ClCl → CP(C)C(Cl)O[SiH3] + Cl: -31.5; -30.7
CC#CCSSC + [H][H] → CC=CCSSC: -40.9; -31.0
CSC(=O)CC=O + CO → COC(O)CC(=O)SC: -15.4; -1.8
N=CC=CCCO + C → C=CC=N + CCCO: 5.6; 4.0